Calculated reaction enthalpies from bond strengths (isolated molecules, 298.15 K, bond dissociation enthalpies in kJ/mol, ±2 kJ/mol)

CC(=O)NC1CCN(CO)CC1 + ClCl (chlorine) → Cl (hydrogen chloride) + CC(=O)NC1CCN(C(O)Cl)CC1
Broken: H-C in CC(=O)NC1CCN(CO)CC1 395.0, Cl-Cl in ClCl (chlorine) 242.0
Formed: H-Cl in Cl (hydrogen chloride) 431.1, C-Cl in CC(=O)NC1CCN(C(O)Cl)CC1 358.8
ΔH = 637.0 - 789.9 = -152.9 kJ/mol

CC(=O)NC1CCN(Cl)CC1 + Br (hydrogen bromide) → CC(=O)Br + NC1CCN(Cl)CC1
Broken: C-N in CC(=O)NC1CCN(Cl)CC1 407.0, Br-H in Br (hydrogen bromide) 364.7
Formed: C-Br in CC(=O)Br 290.0, N-H in NC1CCN(Cl)CC1 423.2
ΔH = 771.7 - 713.2 = 58.5 kJ/mol